# Calculated conformers (gas phase, atoms numbered as in the SMILES, hydrogens last, from a machine-learned potential, ±0.1 kcal/mol)

## COC(=O)c1cc(CCc2nnns2)cnn1

conformer	shape	energy above the lowest (kcal/mol)
1	C1-O2-C3-O4 0°; O2-C3-C5-C6 177°; C6-C7-C8-C9 82°; C7-C8-C9-C10 62°; C8-C9-C10-N11 61°	0.00
2	C1-O2-C3-O4 0°; O2-C3-C5-C6 173°; C6-C7-C8-C9 -96°; C7-C8-C9-C10 60°; C8-C9-C10-N11 63°	0.09
3	C1-O2-C3-O4 0°; O2-C3-C5-C6 -178°; C6-C7-C8-C9 98°; C7-C8-C9-C10 -61°; C8-C9-C10-N11 -66°	0.10
4	C1-O2-C3-O4 0°; O2-C3-C5-C6 -180°; C6-C7-C8-C9 -95°; C7-C8-C9-C10 61°; C8-C9-C10-N11 62°	0.10
5	C1-O2-C3-O4 0°; O2-C3-C5-C6 177°; C6-C7-C8-C9 87°; C7-C8-C9-C10 179°; C8-C9-C10-N11 3°	0.89

## CC[C@@H]1CCC=C1C1CCC1

conformer	shape	energy above the lowest (kcal/mol)
1	C1-C2-C3-C4 -62°; C6-C7-C8-C9 -105°	0.00
2	C1-C2-C3-C4 58°; C6-C7-C8-C9 12°	0.13
3	C1-C2-C3-C4 57°; C6-C7-C8-C9 -108°	0.48

## N#Cc1ccc([C@@H]2C(=O)NC(=O)[C@@H]2B(O)O)cc1

conformer	shape	energy above the lowest (kcal/mol)
1	C5-C6-C7-C8 72°; C11-C13-B14-O15 18°; C13-B14-O15-H24 -1°; C13-B14-O16-H25 -177°; hydrogen bond O15-H···O12 1.97 Å	0.00
2	C5-C6-C7-C8 73°; C11-C13-B14-O15 24°; C13-B14-O15-H24 -4°; C13-B14-O16-H25 11°; hydrogen bond O15-H···O12 1.96 Å	3.20
3	C5-C6-C7-C8 -153°; C11-C13-B14-O15 136°; C13-B14-O15-H24 -1°; C13-B14-O16-H25 -179°	4.60

## O=[N+]([O-])c1ccc(CC#CCCl)cc1

conformer	shape	energy above the lowest (kcal/mol)
1	O1-N2-C4-C5 179°; C6-C7-C8-C9 85°	0.00
2	O1-N2-C4-C5 -180°; C6-C7-C8-C9 83°	0.00
3	O1-N2-C4-C5 180°; C6-C7-C8-C9 88°	0.07

## CC(=O)OC(=O)/C=C/[C@@H](O)C(N)=O

conformer	shape	energy above the lowest (kcal/mol)
1	C1-C2-O4-C5 -153°; C2-O4-C5-O6 28°; O4-C5-C7-C8 -180°; C7-C8-C9-O10 -8°; C8-C9-O10-H20 125°; hydrogen bond O10-H···O13 1.94 Å	0.00
2	C1-C2-O4-C5 30°; C2-O4-C5-O6 12°; O4-C5-C7-C8 -2°; C7-C8-C9-O10 -7°; C8-C9-O10-H20 123°; hydrogen bond O10-H···O13 1.94 Å	0.04
3	C1-C2-O4-C5 -45°; C2-O4-C5-O6 -11°; O4-C5-C7-C8 178°; C7-C8-C9-O10 -7°; C8-C9-O10-H20 121°; hydrogen bond O10-H···O13 1.95 Å	0.04
4	C1-C2-O4-C5 40°; C2-O4-C5-O6 10°; O4-C5-C7-C8 180°; C7-C8-C9-O10 4°; C8-C9-O10-H20 -152°	1.08
5	C1-C2-O4-C5 174°; C2-O4-C5-O6 132°; O4-C5-C7-C8 179°; C7-C8-C9-O10 0°; C8-C9-O10-H20 -163°	1.42

## CC(=O)OC(=O)/C=C\[C@@H](O)C(N)=O

conformer	shape	energy above the lowest (kcal/mol)
1	C1-C2-O4-C5 -150°; C2-O4-C5-O6 28°; O4-C5-C7-C8 -160°; C7-C8-C9-O10 145°; C8-C9-O10-H20 112°; hydrogen bond O10-H···O13 1.94 Å; hydrogen bond N12-H···O6 1.99 Å	0.00
2	C1-C2-O4-C5 -48°; C2-O4-C5-O6 -9°; O4-C5-C7-C8 -161°; C7-C8-C9-O10 144°; C8-C9-O10-H20 113°; hydrogen bond O10-H···O13 1.94 Å; hydrogen bond N12-H···O6 2.00 Å	0.70
3	C1-C2-O4-C5 45°; C2-O4-C5-O6 9°; O4-C5-C7-C8 -159°; C7-C8-C9-O10 145°; C8-C9-O10-H20 112°; hydrogen bond O10-H···O13 1.95 Å; hydrogen bond N12-H···O6 1.99 Å	1.07
4	C1-C2-O4-C5 176°; C2-O4-C5-O6 119°; O4-C5-C7-C8 -153°; C7-C8-C9-O10 144°; C8-C9-O10-H20 112°; hydrogen bond O10-H···O13 1.95 Å; hydrogen bond N12-H···O6 2.03 Å	1.11
5	C1-C2-O4-C5 38°; C2-O4-C5-O6 8°; O4-C5-C7-C8 13°; C7-C8-C9-O10 142°; C8-C9-O10-H20 108°; hydrogen bond O10-H···O13 1.95 Å	2.50